# Conformers (calculated, isolated molecules, atoms numbered as in the SMILES, hydrogens last, machine-learned potential, ±0.004 eV)

## CC(=O)c1cccc(/C=C\CC=O)c1

conformer: shape | energy above the lowest (eV)
1: C1-C2-C4-C5 173°; C7-C8-C9-C10 141°; C9-C10-C11-C12 103°; C10-C11-C12-O13 -117° | 0.000
2: C1-C2-C4-C5 -176°; C7-C8-C9-C10 -132°; C9-C10-C11-C12 -101°; C10-C11-C12-O13 17° | 0.039
3: C1-C2-C4-C5 1°; C7-C8-C9-C10 -37°; C9-C10-C11-C12 102°; C10-C11-C12-O13 -116° | 0.043
4: C1-C2-C4-C5 180°; C7-C8-C9-C10 -37°; C9-C10-C11-C12 102°; C10-C11-C12-O13 -116° | 0.053
5: C1-C2-C4-C5 0°; C7-C8-C9-C10 48°; C9-C10-C11-C12 -104°; C10-C11-C12-O13 12° | 0.064

## CC(=O)c1cccc(/C=C/CCN)c1

1: C1-C2-C4-C5 2°; C7-C8-C9-C10 -167°; C9-C10-C11-C12 -112°; C10-C11-C12-N13 66°; C11-C12-N13-H27 -178° | 0.000
2: C1-C2-C4-C5 -179°; C7-C8-C9-C10 -16°; C9-C10-C11-C12 112°; C10-C11-C12-N13 -66°; C11-C12-N13-H27 179° | 0.008
3: C1-C2-C4-C5 -178°; C7-C8-C9-C10 -169°; C9-C10-C11-C12 110°; C10-C11-C12-N13 -67°; C11-C12-N13-H27 -180° | 0.011
4: C1-C2-C4-C5 1°; C7-C8-C9-C10 -171°; C9-C10-C11-C12 111°; C10-C11-C12-N13 -64°; C11-C12-N13-H27 -61° | 0.012
5: C1-C2-C4-C5 -178°; C7-C8-C9-C10 -163°; C9-C10-C11-C12 -111°; C10-C11-C12-N13 64°; C11-C12-N13-H27 62° | 0.019

## CC(=O)c1cccc(/C=C\CCN)c1

1: C1-C2-C4-C5 3°; C7-C8-C9-C10 140°; C9-C10-C11-C12 -124°; C10-C11-C12-N13 65°; C11-C12-N13-H27 62° | 0.000
2: C1-C2-C4-C5 -179°; C7-C8-C9-C10 -138°; C9-C10-C11-C12 124°; C10-C11-C12-N13 -64°; C11-C12-N13-H27 -62° | 0.004
3: C1-C2-C4-C5 -177°; C7-C8-C9-C10 -45°; C9-C10-C11-C12 -121°; C10-C11-C12-N13 65°; C11-C12-N13-H27 -56° | 0.010
4: C1-C2-C4-C5 -178°; C7-C8-C9-C10 -38°; C9-C10-C11-C12 -141°; C10-C11-C12-N13 -64°; C11-C12-N13-H27 -69° | 0.019
5: C1-C2-C4-C5 176°; C7-C8-C9-C10 -136°; C9-C10-C11-C12 -120°; C10-C11-C12-N13 75°; C11-C12-N13-H27 -162° | 0.021

## CC(=O)c1cccc(/C=C/C[N+](=O)[O-])c1

1: C1-C2-C4-C5 0°; C7-C8-C9-C10 -12°; C9-C10-C11-N12 -119°; C10-C11-N12-O13 -57° | 0.000
2: C1-C2-C4-C5 0°; C7-C8-C9-C10 -4°; C9-C10-C11-N12 -119°; C10-C11-N12-O13 -51° | 0.001
3: C1-C2-C4-C5 -179°; C7-C8-C9-C10 -165°; C9-C10-C11-N12 117°; C10-C11-N12-O13 -124° | 0.008
4: C1-C2-C4-C5 3°; C7-C8-C9-C10 -166°; C9-C10-C11-N12 -116°; C10-C11-N12-O13 112° | 0.009
5: C1-C2-C4-C5 179°; C7-C8-C9-C10 -11°; C9-C10-C11-N12 118°; C10-C11-N12-O13 66° | 0.014

## CC(=O)c1cccc(/C=C\C[N+](=O)[O-])c1

1: C1-C2-C4-C5 176°; C7-C8-C9-C10 138°; C9-C10-C11-N12 111°; C10-C11-N12-O13 75° | 0.000
2: C1-C2-C4-C5 -1°; C7-C8-C9-C10 43°; C9-C10-C11-N12 -112°; C10-C11-N12-O13 -81° | 0.034
3: C1-C2-C4-C5 -179°; C7-C8-C9-C10 44°; C9-C10-C11-N12 -112°; C10-C11-N12-O13 95° | 0.046
4: C1-C2-C4-C5 0°; C7-C8-C9-C10 141°; C9-C10-C11-N12 -137°; C10-C11-N12-O13 118° | 0.058

## CC(=O)c1cccc(/C=C\Cc2ccccc2)c1

1: C1-C2-C4-C5 -179°; C7-C8-C9-C10 -145°; C9-C10-C11-C12 -98°; C10-C11-C12-C13 6° | 0.000
2: C1-C2-C4-C5 0°; C7-C8-C9-C10 137°; C9-C10-C11-C12 -123°; C10-C11-C12-C13 -106° | 0.074
3: C1-C2-C4-C5 -1°; C7-C8-C9-C10 -44°; C9-C10-C11-C12 -127°; C10-C11-C12-C13 -111° | 0.080
4: C1-C2-C4-C5 -1°; C7-C8-C9-C10 41°; C9-C10-C11-C12 132°; C10-C11-C12-C13 -80° | 0.082
5: C1-C2-C4-C5 178°; C7-C8-C9-C10 -48°; C9-C10-C11-C12 -121°; C10-C11-C12-C13 77° | 0.085